# Computed tautomeric equilibria (isolated molecules, 298.15 K, from a machine-learned potential, ±1.9 kJ/mol)

tautomer A: tautomer B; ΔH (A to B) (kJ/mol); ΔG (A to B) (kJ/mol)
- Brc1cc(-c2ccccc2)n[nH]1: Brc1cc(-c2ccccc2)[nH]n1; -1.9; -2.0
- Brc1cc(C2CC2)[nH]n1: Brc1cc(C2CC2)n[nH]1; 1.2; 1.8
- C#Cc1cc(Br)n[nH]1: C#Cc1cc(Br)[nH]n1; 6.8; 6.7
- C#Cc1cc(C(=O)OC)[nH]n1: C#CC1=CC(C(=O)OC)N=N1; 136.3; 134.6
- C#Cc1cc(C(=O)OC)[nH]n1: C#CC1=CC(=C(O)OC)N=N1; 130.0; 131.1
- C#Cc1cc(C(=O)OC)[nH]n1: C#Cc1cc(C(=O)OC)n[nH]1; 6.9; 6.8
- C#Cc1cc(C(=O)OC)n[nH]1: C#Cc1cc(C(=O)OC)[nH]n1; -6.9; -6.8
- C#Cc1cc(C(=O)OC)n[nH]1: C#CC1=CC(C(=O)OC)N=N1; 129.4; 127.8
- C#Cc1cc(C(=O)OC)n[nH]1: C#CC1=CC(=C(O)OC)N=N1; 123.2; 124.2
- C#Cc1cc(C(C)(C)C)[nH]n1: C#Cc1cc(C(C)(C)C)n[nH]1; -3.8; -3.7
- C#Cc1cc(C(C)=O)n[nH]1: C#Cc1cc(C(=C)O)n[nH]1; 43.4; 46.8
- C#Cc1cc(C(C)=O)n[nH]1: C#CC1=CC(=C(C)O)N=N1; 92.1; 94.3
- C#Cc1cc(C(C)=O)n[nH]1: C#Cc1cc(C(=C)O)[nH]n1; 52.8; 55.4
- C#Cc1cc(C(C)=O)n[nH]1: C#Cc1cc(C(C)=O)[nH]n1; -0.6; -0.2
- C#Cc1cc(C(N)=O)[nH]n1: C#CC1=CC(C(N)=O)N=N1; 119.6; 121.5
- C#Cc1cc(C(N)=O)[nH]n1: C#Cc1cc(C(=N)O)[nH]n1; 52.7; 56.6
- C#Cc1cc(C(N)=O)[nH]n1: C#Cc1cc(C(=N)O)n[nH]1; 46.8; 51.4
- C#Cc1cc(C(N)=O)[nH]n1: C#Cc1cc(C(N)=O)n[nH]1; -6.4; -4.8
- C#Cc1cc(C(N)=O)n[nH]1: C#Cc1cc(C(=N)O)[nH]n1; 59.2; 61.4
- C#Cc1cc(C(N)=O)n[nH]1: C#Cc1cc(C(N)=O)[nH]n1; 6.4; 4.8
- C#Cc1cc(C(N)=O)n[nH]1: C#Cc1cc(C(=N)O)n[nH]1; 53.2; 56.2
- C#Cc1cc(C(N)=O)n[nH]1: C#CC1=CC(C(N)=O)N=N1; 126.0; 126.3
- C#Cc1cc(C2CC2)[nH]n1: C#Cc1cc(C2CC2)n[nH]1; -6.0; -5.5
- C#Cc1cc(C=C)n[nH]1: C#Cc1cc(C=C)[nH]n1; 5.4; 5.0
- C#Cc1cc(C=C)n[nH]1: C#CC1=CC(=CC)N=N1; 85.3; 84.1
- C#Cc1cc(C=O)n[nH]1: C#CC1=CC(C=O)N=N1; 136.7; 134.1
- C#Cc1cc(C=O)n[nH]1: C#CC1=CC(=CO)N=N1; 97.9; 98.9
- C#Cc1cc(C=O)n[nH]1: C#Cc1cc(C=O)[nH]n1; 1.7; 2.0